# Acidities of O=Cc1cc(Cc2ccccc2)[nH]n1, calculated (isolated molecules, 298.15 K, machine-learned potential, ±0.6 kcal/mol)

ion formed,atom,deprotonation enthalpy (kcal/mol)
O=Cc1cc(Cc2ccccc2)[n-]n1,N,337.1